Geometry and vibrations, calculated (gas phase, Å, at the energy minimum):

**N#C[C@@H](CN)CC(=O)O, C5H8N2O2**

Vibrational wavenumbers, cm⁻¹: 46, 79, 93, 125, 182, 259, 264, 319, 363, 450, 517, 540, 606, 638, 662, 798, 853, 886, 904, 990, 1080, 1097, 1130, 1166, 1182, 1241, 1289, 1334, 1353, 1391, 1407, 1435, 1468, 1499, 1670, 1817, 2290, 3050, 3064, 3074, 3111, 3114, 3508, 3598, 3768
Zero-point energy: 85.4 kcal/mol
Entropy at 298.15 K (vibrations below 60 cm^-1 counted as 60): 407.4 J/(mol K)
Rotational constants (GHz): 2.636, 0.966, 0.775

17
N#C[C@@H](CN)CC(=O)O
H -1.6726 0.2542 -0.8942
C 0.9943 -0.4079 -0.6921
H 0.5319 -0.6142 -1.6574
O 1.5870 -2.6868 -0.7007
H 1.6767 -3.4640 -0.1346
H 0.5781 0.6725 1.1131
O 0.8740 -1.8376 1.2464
C 0.3860 1.9613 -0.5063
H 2.0058 -0.0578 -0.9027
N 0.4885 3.0078 -0.9883
C -1.3040 0.3013 0.1319
C 1.1236 -1.6943 0.0784
H -1.4063 -0.6920 0.5661
H -2.0579 2.1614 0.5180
N -2.1353 1.2195 0.8788
C 0.2005 0.6360 0.0898
H -1.8702 1.2407 1.8537

**CC(=O)c1cc(Cl)c(F)cn1, C7H5ClFNO**

Vibrational wavenumbers, cm⁻¹: 50, 106, 136, 156, 171, 232, 317, 325, 362, 444, 481, 537, 542, 580, 644, 696, 738, 753, 882, 928, 933, 982, 1047, 1076, 1136, 1245, 1265, 1294, 1323, 1386, 1414, 1466, 1475, 1518, 1612, 1622, 1758, 3059, 3131, 3173, 3194, 3226
Zero-point energy: 67.8 kcal/mol
Entropy at 298.15 K (vibrations below 60 cm^-1 counted as 60): 413.0 J/(mol K)
Rotational constants (GHz): 1.862, 0.604, 0.458

16
CC(=O)c1cc(Cl)c(F)cn1
H 0.2548 0.6576 -2.8464
H 1.7830 -0.8044 1.2425
N -0.9557 0.2720 -0.3936
F -2.5427 -1.3258 2.3825
C 0.7315 -0.6525 1.0524
O 2.5436 0.3779 -0.7854
C 0.3237 0.0394 -0.0851
C -1.5682 -0.8889 1.5917
Cl 0.1600 -1.9918 3.3401
C -0.2398 -1.1301 1.9152
C 0.8974 1.3007 -2.2472
H -2.9239 -0.0049 0.1981
H 1.7607 1.6208 -2.8208
C -1.8856 -0.1887 0.4388
H 0.2911 2.1558 -1.9531
C 1.3699 0.5627 -1.0297

**O=C(O)COc1cccc(CO)c1, C9H10O4**

Vibrational wavenumbers, cm⁻¹: 38, 42, 53, 62, 149, 188, 214, 292, 309, 327, 361, 413, 456, 501, 527, 546, 568, 627, 650, 674, 705, 742, 799, 872, 875, 901, 946, 989, 1003, 1014, 1057, 1062, 1109, 1122, 1160, 1178, 1206, 1212, 1282, 1300, 1315, 1333, 1358, 1380, 1423, 1434, 1477, 1492, 1514, 1529, 1647, 1654, 1845, 3027, 3052, 3089, 3118, 3180, 3197, 3204, 3212, 3776, 3827
Zero-point energy: 113.8 kcal/mol
Entropy at 298.15 K (vibrations below 60 cm^-1 counted as 60): 461.4 J/(mol K)
Rotational constants (GHz): 1.091, 0.598, 0.426

23
O=C(O)COc1cccc(CO)c1
C -0.0696 2.8009 0.5175
H 0.5042 2.6260 2.5473
H 0.9573 0.5319 -0.3444
C -1.3793 -2.3270 0.7804
O -0.3904 0.9174 2.0151
H 0.1072 -0.0126 -2.9400
H -0.7485 -3.3170 -1.0250
H 1.4706 1.6439 1.4478
O -1.1377 2.6793 -0.0092
H 0.4570 4.2378 -0.5563
C 0.4555 1.9762 1.6752
C -1.2743 -1.1940 1.5665
H 0.6083 -2.3185 -2.6781
C 0.3094 -0.2608 0.0002
C 0.1945 -1.4072 -0.7918
O 1.0170 -0.2816 -2.7930
H -1.8400 -1.0827 2.4799
O 0.8445 3.7264 0.1648
H 2.0386 -1.7177 -1.8423
C 0.9945 -1.5000 -2.0651
C -0.6504 -2.4369 -0.4040
H -2.0408 -3.1260 1.0835
C -0.4278 -0.1579 1.1708

**C=C(CO/C=C/OC)c1ccncc1, C11H13NO2**

Vibrational wavenumbers, cm⁻¹: 23, 34, 48, 65, 110, 150, 193, 226, 258, 271, 325, 360, 386, 410, 420, 483, 496, 523, 622, 651, 677, 719, 758, 766, 803, 846, 880, 934, 935, 955, 979, 985, 1002, 1010, 1013, 1055, 1093, 1115, 1142, 1172, 1184, 1212, 1245, 1252, 1258, 1294, 1330, 1336, 1343, 1366, 1388, 1440, 1456, 1477, 1500, 1502, 1517, 1533, 1596, 1645, 1686, 1718, 3015, 3019, 3079, 3093, 3149, 3159, 3172, 3174, 3176, 3202, 3210, 3216, 3239
Zero-point energy: 138.8 kcal/mol
Entropy at 298.15 K (vibrations below 60 cm^-1 counted as 60): 484.0 J/(mol K)
Rotational constants (GHz): 0.922, 0.481, 0.409

27
C=C(CO/C=C/OC)c1ccncc1
H 1.4910 -0.7439 -2.3125
H -1.7683 -1.7663 0.9531
C 0.6124 -2.0623 -0.1473
H -1.7891 0.5098 -1.1437
H -2.6457 -0.0768 2.3210
H 0.4425 -2.7946 0.6480
H -3.9035 -0.9717 1.4333
C 1.6821 1.3678 -2.5919
C 1.4499 0.3305 -0.4378
H 1.6410 -1.7564 2.3052
C -3.4835 0.0179 1.6269
H 1.2246 -2.5330 -0.9158
H -4.2437 0.6614 2.0556
H 1.6485 3.7101 -0.3567
O -0.6110 -1.7387 -0.7927
C 1.5389 0.2185 -1.8248
H 1.3743 1.7808 1.1562
C -1.5321 -1.1857 0.0701
H 2.3461 -0.0620 2.0922
C 1.4851 1.6199 0.0934
C -2.0911 -0.0162 -0.2500
O -3.0686 0.6329 0.4247
H 1.7573 1.2936 -3.6690
C 1.3051 -0.8567 0.4302
N 1.7276 2.6028 -2.0870
C 1.7842 -0.8871 1.6782
C 1.6261 2.7055 -0.7588

**C=C(CO/C=C\OC)c1ccncc1, C11H13NO2**

Vibrational wavenumbers, cm⁻¹: 39, 58, 69, 96, 118, 132, 176, 204, 240, 288, 295, 357, 366, 389, 404, 504, 554, 567, 622, 677, 719, 770, 770, 787, 816, 848, 892, 897, 907, 928, 942, 984, 1004, 1009, 1018, 1055, 1092, 1109, 1117, 1133, 1173, 1186, 1243, 1246, 1250, 1317, 1318, 1350, 1356, 1407, 1428, 1439, 1445, 1479, 1497, 1499, 1512, 1531, 1591, 1643, 1687, 1732, 3016, 3064, 3085, 3119, 3149, 3156, 3156, 3171, 3173, 3200, 3208, 3221, 3251
Zero-point energy: 139.0 kcal/mol
Entropy at 298.15 K (vibrations below 60 cm^-1 counted as 60): 480.8 J/(mol K)
Rotational constants (GHz): 1.310, 0.452, 0.394

27
C=C(CO/C=C\OC)c1ccncc1
H 0.6395 -3.7779 0.8964
C -2.3138 1.0861 -1.3231
H -1.6125 -0.4868 -3.2389
H -0.1432 0.1965 -2.4941
C -1.0445 0.9768 1.2998
H 0.3267 2.7997 -0.1638
H -0.5930 -1.4980 -2.1868
C 0.3141 0.8626 0.6581
C 1.1269 -2.8135 0.9601
C 0.8575 1.8689 -0.0314
C 2.4020 -0.4344 1.1261
H -2.8923 2.9426 -0.6060
N 2.4385 -2.8372 1.2080
H -1.6166 0.0635 1.1498
H -2.8327 1.2741 -2.2563
H 4.1112 -1.6780 1.4949
C -2.3386 2.0420 -0.3893
H -0.9232 1.1301 2.3723
C 0.3871 -1.6505 0.7832
H -0.6675 -1.7151 0.5583
C -0.9754 -0.4953 -2.3517
H 1.8304 1.7656 -0.4908
C 1.0324 -0.4146 0.8580
O -1.7931 2.0952 0.8523
H 2.9520 0.4907 1.2257
C 3.0494 -1.6516 1.2862
O -1.7212 -0.1415 -1.1970

**Clc1cc(OC/N=C/C2CC2)ccc1CCCC1CCCCC1, C20H28ClNO**

Vibrational wavenumbers, cm⁻¹: 11, 16, 20, 25, 37, 48, 61, 101, 127, 150, 162, 166, 173, 175, 191, 229, 244, 257, 286, 305, 331, 359, 376, 394, 417, 426, 452, 464, 469, 480, 501, 530, 589, 610, 620, 694, 705, 724, 726, 772, 796, 800, 815, 830, 834, 839, 840, 868, 874, 882, 883, 883, 900, 942, 958, 988, 992, 997, 999, 1013, 1037, 1053, 1058, 1060, 1062, 1068, 1078, 1086, 1090, 1109, 1114, 1132, 1132, 1138, 1148, 1165, 1176, 1202, 1216, 1219, 1230, 1237, 1258, 1274, 1289, 1296, 1300, 1304, 1321, 1325, 1338, 1356, 1363, 1373, 1376, 1384, 1386, 1390, 1391, 1402, 1410, 1415, 1431, 1443, 1462, 1484, 1488, 1490, 1492, 1498, 1500, 1502, 1504, 1507, 1514, 1531, 1614, 1654, 1720, 3005, 3014, 3016, 3018, 3025, 3026, 3028, 3035, 3038, 3052, 3056, 3063, 3070, 3072, 3074, 3078, 3079, 3085, 3091, 3114, 3148, 3152, 3175, 3195, 3212, 3215, 3242, 3255
Zero-point energy: 279.6 kcal/mol
Entropy at 298.15 K (vibrations below 60 cm^-1 counted as 60): 660.6 J/(mol K)
Rotational constants (GHz): 0.349, 0.094, 0.082

51
Clc1cc(OC/N=C/C2CC2)ccc1CCCC1CCCCC1
C 1.2844 -0.2589 1.2349
C -1.1223 -0.5871 1.5253
C 1.8930 0.3961 -1.7020
H 2.0973 1.6433 0.7792
C 1.8046 2.1504 -5.0241
C -0.0306 0.1933 1.1564
C 2.4293 0.6028 0.7822
H 0.5677 -3.3685 2.4567
C -3.8890 -0.2057 5.0081
H -4.7588 1.8409 5.0051
H 1.0195 -0.2070 -1.4388
O -1.8848 -2.7482 2.3657
H 3.2484 0.5280 1.4982
C -0.9018 -1.8820 1.9841
C 1.4602 -1.5573 1.7215
C 2.3679 -0.0384 -3.0911
H 3.7823 2.8277 -4.4745
H 1.4312 3.1463 -5.2675
H 1.5499 1.4345 -1.7202
C 0.6824 1.2824 -4.4636
H -2.2557 -1.4705 4.2604
H 3.3078 -0.7937 -0.6058
C -4.7974 0.8903 4.4964
H -0.2077 1.1985 0.7958
C 2.9687 2.2433 -4.0421
H -3.2873 0.0226 5.8743
H 2.1632 1.7080 -5.9591
H -3.7780 -3.3240 2.0800
H -4.9196 0.9243 3.4244
H -0.1236 1.1881 -5.1931
H -5.7557 -0.1356 6.2130
H 2.7721 -1.0504 -2.9839
C 3.4761 0.8541 -3.6618
H 3.8765 0.3733 -4.5594
C -5.3859 -0.2767 5.2095
N -3.8703 -1.4786 2.9763
H 4.3059 0.9328 -2.9578
H 2.6434 2.7797 -3.1465
H 1.5438 -0.6060 -4.9944
H 0.2518 1.7706 -3.5853
C 0.3990 -2.3664 2.0916
C -3.2630 -1.1187 4.0325
H 0.3975 -0.7101 -3.6677
Cl 3.0610 -2.2126 1.8863
C -3.2243 -2.3874 2.0685
C 1.2033 -0.1019 -4.0847
H 3.8097 0.8706 -0.8306
H -2.1188 -0.1754 1.4688
H -3.2745 -1.9642 1.0639
C 2.9469 0.2375 -0.6144
H -5.8957 -1.0143 4.6089